## Bond dissociation enthalpy by substituent (computed, isolated molecules, 298.15 K, ±2 kJ/mol)

| substituent | molecule | product | bond dissociation enthalpy (kJ/mol) |
| --- | --- | --- | --- |
| tert-butyl | CC(C)(C)N1CC(C(F)(F)F)CC1=O | CC(C)(C)N1[CH]C(C(F)(F)F)CC1=O + [H] | 383.2 |
| isopropyl | CC(C)N1CC(C(F)(F)F)CC1=O | CC(C)N1[CH]C(C(F)(F)F)CC1=O + [H] | 384.0 |
| ethyl | CCN1CC(C(F)(F)F)CC1=O | CCN1[CH]C(C(F)(F)F)CC1=O + [H] | 384.5 |
| aminomethyl | NCN1CC(C(F)(F)F)CC1=O | NCN1[CH]C(C(F)(F)F)CC1=O + [H] | 385.0 |
| phenyl | O=C1CC(C(F)(F)F)CN1c1ccccc1 | O=C1CC(C(F)(F)F)[CH]N1c1ccccc1 + [H] | 388.7 |
| H | O=C1CC(C(F)(F)F)CN1 | O=C1CC(C(F)(F)F)[CH]N1 + [H] | 388.7 |
| benzyl | O=C1CC(C(F)(F)F)CN1Cc1ccccc1 | O=C1CC(C(F)(F)F)[CH]N1Cc1ccccc1 + [H] | 389.0 |
| hydroxymethyl | O=C1CC(C(F)(F)F)CN1CO | O=C1CC(C(F)(F)F)[CH]N1CO + [H] | 390.3 |
| hydroxy | O=C1CC(C(F)(F)F)CN1O | O=C1CC(C(F)(F)F)[CH]N1O + [H] | 391.3 |
| methylthio | CSN1CC(C(F)(F)F)CC1=O | CSN1[CH]C(C(F)(F)F)CC1=O + [H] | 391.9 |
| mercapto | O=C1CC(C(F)(F)F)CN1S | O=C1CC(C(F)(F)F)[CH]N1S + [H] | 394.5 |
| ethynyl | C#CN1CC(C(F)(F)F)CC1=O | C#CN1[CH]C(C(F)(F)F)CC1=O + [H] | 395.1 |
| bromo | O=C1CC(C(F)(F)F)CN1Br | O=C1CC(C(F)(F)F)[CH]N1Br + [H] | 395.3 |
| formyl | O=CN1CC(C(F)(F)F)CC1=O | O=CN1[CH]C(C(F)(F)F)CC1=O + [H] | 396.6 |
| methoxycarbonyl | COC(=O)N1CC(C(F)(F)F)CC1=O | COC(=O)N1[CH]C(C(F)(F)F)CC1=O + [H] | 397.8 |
| acetoxy | CC(=O)ON1CC(C(F)(F)F)CC1=O | CC(=O)ON1[CH]C(C(F)(F)F)CC1=O + [H] | 398.8 |
| methylsulfonyl | CS(=O)(=O)N1CC(C(F)(F)F)CC1=O | CS(=O)(=O)N1[CH]C(C(F)(F)F)CC1=O + [H] | 398.9 |
| nitro | O=C1CC(C(F)(F)F)CN1[N+](=O)[O-] | O=C1CC(C(F)(F)F)[CH]N1[N+](=O)[O-] + [H] | 400.3 |
| carboxy | O=C(O)N1CC(C(F)(F)F)CC1=O | O=C(O)N1[CH]C(C(F)(F)F)CC1=O + [H] | 400.7 |
| fluoro | O=C1CC(C(F)(F)F)CN1F | O=C1CC(C(F)(F)F)[CH]N1F + [H] | 400.9 |

| substituent | molecule | product | bond dissociation enthalpy (kJ/mol) |
| --- | --- | --- | --- |
| dimethylamino | CC(O)CN(C)C | CC([O])CN(C)C + [H] | 442.2 |
| isopropyl | CC(C)CC(C)O | CC(C)CC(C)[O] + [H] | 443.5 |
| ethyl | CCCC(C)O | CCCC(C)[O] + [H] | 443.5 |
| benzyl | CC(O)CCc1ccccc1 | CC([O])CCc1ccccc1 + [H] | 443.7 |
| hydroxy | CC(O)CO | CC([O])CO + [H] | 444.2 |
| H | CC(C)O | CC(C)[O] + [H] | 444.4 |
| hydroxymethyl | CC(O)CCO | CC([O])CCO + [H] | 444.9 |
| cyclopropyl | CC(O)CC1CC1 | CC([O])CC1CC1 + [H] | 446.7 |
| phenyl | CC(O)Cc1ccccc1 | CC([O])Cc1ccccc1 + [H] | 449.1 |
| ethynyl | C#CCC(C)O | C#CCC(C)[O] + [H] | 449.5 |
| methoxy | COCC(C)O | COCC(C)[O] + [H] | 449.5 |
| amino | CC(O)CN | CC([O])CN + [H] | 449.9 |
| bromo | CC(O)CBr | CC([O])CBr + [H] | 451.7 |
| trifluoromethyl | CC(O)CC(F)(F)F | CC([O])CC(F)(F)F + [H] | 451.9 |
| chloro | CC(O)CCl | CC([O])CCl + [H] | 452.0 |
| acetoxy | CC(=O)OCC(C)O | CC(=O)OCC(C)[O] + [H] | 452.3 |
| aminomethyl | CC(O)CCN | CC([O])CCN + [H] | 452.6 |
| formyl | CC(O)CC=O | CC([O])CC=O + [H] | 453.0 |
| methylsulfonyl | CC(O)CS(C)(=O)=O | CC([O])CS(C)(=O)=O + [H] | 453.8 |
| methoxycarbonyl | COC(=O)CC(C)O | COC(=O)CC(C)[O] + [H] | 456.5 |

| substituent | molecule | product | bond dissociation enthalpy (kJ/mol) |
| --- | --- | --- | --- |
| aminomethyl | NCCNC(=O)c1cccc(F)c1 | NCCNC(=O)c1cc[c]c(F)c1 + [H] | 482.6 |
| phenyl | O=C(NCc1ccccc1)c1cccc(F)c1 | O=C(NCc1ccccc1)c1cc[c]c(F)c1 + [H] | 482.8 |
| cyclopropyl | O=C(NCC1CC1)c1cccc(F)c1 | O=C(NCC1CC1)c1cc[c]c(F)c1 + [H] | 482.9 |
| acetamido | CC(=O)NCNC(=O)c1cccc(F)c1 | CC(=O)NCNC(=O)c1cc[c]c(F)c1 + [H] | 482.9 |
| tert-butyl | CC(C)(C)CNC(=O)c1cccc(F)c1 | CC(C)(C)CNC(=O)c1cc[c]c(F)c1 + [H] | 483.0 |
| dimethylamino | CN(C)CNC(=O)c1cccc(F)c1 | CN(C)CNC(=O)c1cc[c]c(F)c1 + [H] | 483.0 |
| methylthio | CSCNC(=O)c1cccc(F)c1 | CSCNC(=O)c1cc[c]c(F)c1 + [H] | 483.0 |
| H | CNC(=O)c1cccc(F)c1 | CNC(=O)c1cc[c]c(F)c1 + [H] | 483.1 |
| methoxycarbonyl | COC(=O)CNC(=O)c1cccc(F)c1 | COC(=O)CNC(=O)c1cc[c]c(F)c1 + [H] | 483.1 |
| acetoxy | CC(=O)OCNC(=O)c1cccc(F)c1 | CC(=O)OCNC(=O)c1cc[c]c(F)c1 + [H] | 483.1 |
| hydroxy | O=C(NCO)c1cccc(F)c1 | O=C(NCO)c1cc[c]c(F)c1 + [H] | 483.2 |
| methoxy | COCNC(=O)c1cccc(F)c1 | COCNC(=O)c1cc[c]c(F)c1 + [H] | 483.3 |
| mercapto | O=C(NCS)c1cccc(F)c1 | O=C(NCS)c1cc[c]c(F)c1 + [H] | 483.3 |
| carboxy | O=C(O)CNC(=O)c1cccc(F)c1 | O=C(O)CNC(=O)c1cc[c]c(F)c1 + [H] | 483.4 |
| fluoro | O=C(NCF)c1cccc(F)c1 | O=C(NCF)c1cc[c]c(F)c1 + [H] | 483.5 |
| chloro | O=C(NCCl)c1cccc(F)c1 | O=C(NCCl)c1cc[c]c(F)c1 + [H] | 483.6 |
| bromo | O=C(NCBr)c1cccc(F)c1 | O=C(NCBr)c1cc[c]c(F)c1 + [H] | 483.6 |
| nitro | O=C(NC[N+](=O)[O-])c1cccc(F)c1 | O=C(NC[N+](=O)[O-])c1cc[c]c(F)c1 + [H] | 483.7 |
| methylsulfonyl | CS(=O)(=O)CNC(=O)c1cccc(F)c1 | CS(=O)(=O)CNC(=O)c1cc[c]c(F)c1 + [H] | 483.9 |
| cyano | N#CCNC(=O)c1cccc(F)c1 | N#CCNC(=O)c1cc[c]c(F)c1 + [H] | 484.2 |